Calculated geometry (gas phase, Å, at the energy minimum)

C/N=C(/Cc1ccc(C(F)(F)F)cc1)P(C)C, C12H15F3NP

Rotational constants (GHz): 0.849, 0.195, 0.189

32
C/N=C(/Cc1ccc(C(F)(F)F)cc1)P(C)C
P 0.8215 2.4783 -1.0157
H 0.8829 3.0542 2.4692
F -2.5605 -4.6835 -0.0254
H 2.6038 3.3956 2.4117
N 2.0201 1.7088 1.3628
H 2.7476 -0.4349 0.4920
H -1.0682 -3.3826 -1.5850
H 2.3071 -0.1784 -1.1983
H -0.0469 1.9617 -3.1835
H -0.8950 2.9656 0.6463
C -0.8813 2.4495 -0.3119
H -1.6491 -1.7185 2.3148
C -1.4853 -2.6319 0.3808
C 1.6585 1.3417 0.1936
H 1.5064 1.1741 -2.9567
C -1.0957 -1.7556 1.3879
C 1.7569 3.0622 1.8162
F -3.7858 -2.9175 -0.0176
H 1.5849 3.7776 1.0067
H 0.8988 -1.9270 -1.9109
H 0.0378 0.4669 -2.2389
C 1.9505 -0.0983 -0.1717
C 0.7383 -0.9844 0.0097
C -2.7071 -3.4830 0.5476
F -3.0076 -3.6885 1.8335
H 0.3227 -0.2586 1.9813
C 0.0109 -0.9384 1.1998
C 0.3389 -1.8743 -0.9861
C -0.7674 -2.6948 -0.8078
C 0.5558 1.3952 -2.4737
H -1.2519 1.4336 -0.1775
H -1.5417 2.9851 -0.9934

C/N=C(\Cc1ccc(C)cc1)C(=O)O, C11H13NO2

Rotational constants (GHz): 1.236, 0.405, 0.344

27
C/N=C(\Cc1ccc(C)cc1)C(=O)O
C -0.4308 0.2196 0.6408
H -1.7431 1.8334 0.1239
H 0.4471 1.7308 -2.2277
C 1.9949 -0.7872 1.6639
C 0.8871 -1.6193 1.4890
C -0.3091 -1.1281 0.9862
C -2.6759 -0.9696 -1.6023
H -1.1586 -1.7868 0.8603
H 3.1747 -1.5271 3.2987
H 3.5570 -2.2616 1.7481
O -3.1808 -1.5986 -0.7104
C -1.8878 0.3061 -1.3637
C -0.5945 2.0296 -2.3506
O -2.7497 -1.3238 -2.8813
H -2.2470 -0.6371 -3.3612
H 4.0920 -0.6178 2.1013
H -2.5706 0.3566 0.6328
H 2.7103 1.2209 1.4476
N -1.4127 0.8356 -2.4195
C 0.6699 1.0529 0.8109
H 0.9622 -2.6666 1.7528
C 3.2769 -1.3268 2.2318
H -0.6849 2.5710 -3.2876
H 0.5936 2.1027 0.5567
H -0.8596 2.6904 -1.5248
C -1.7274 0.7460 0.0663
C 1.8670 0.5547 1.3181

C/N=C(/Cc1ccc(C)cc1)[C@@H]1CO1, C12H15NO

Rotational constants (GHz): 1.299, 0.419, 0.375

29
C/N=C(/Cc1ccc(C)cc1)[C@@H]1CO1
H -1.4193 -1.3352 -1.7911
C 1.4233 -1.9367 0.0961
H -0.4371 -2.7497 2.6046
H 0.2765 0.0745 -2.6348
H 0.0753 -3.6323 0.4263
O 0.8277 -2.3997 -1.1135
C -0.8073 1.2482 0.3400
C 0.1777 0.7313 -1.7806
H 1.1281 4.8104 -0.0932
H -1.7138 -3.8693 2.1002
H 2.0750 4.2751 -1.4823
C -1.4998 -2.8319 2.3664
H 1.6284 2.1328 -2.5067
C 0.1099 -2.5980 0.1034
C -0.0381 2.4013 0.4163
C 1.6989 3.9791 -0.5048
C -1.1600 -1.8252 0.2742
H -2.5953 -0.6208 -0.6690
H 2.2922 -2.4949 0.4200
H 2.5579 3.8156 0.1472
H -0.1343 3.0523 1.2763
H -1.4921 0.9978 1.1404
H -2.0721 -2.5945 3.2582
C 0.8540 2.7401 -0.6033
C 0.9474 1.8887 -1.7013
N -1.9161 -1.9357 1.2939
C -0.7092 0.3979 -0.7625
C -1.5442 -0.8616 -0.8183
H 1.4664 -0.8599 0.1977

C/N=C(\Cc1ccc(C)cc1)N(C)C, C12H18N2

Rotational constants (GHz): 1.262, 0.384, 0.354

32
C/N=C(\Cc1ccc(C)cc1)N(C)C
C 3.0637 -0.3329 -0.7405
C 2.8619 -1.0168 0.4583
H -1.6253 -1.6812 -1.7223
H -1.2925 2.2614 2.6380
H -0.3042 0.8655 2.2195
C -2.6483 -1.4114 -1.4435
H -4.0230 1.5482 0.4823
H 2.0712 0.6661 -2.3558
H -3.2372 2.7514 1.5333
C 1.5813 -1.2409 0.9468
N -2.1233 1.0473 1.1751
H -0.3737 2.2459 1.1228
C 4.4478 -0.1150 -1.2824
C -3.0856 2.0353 0.7276
C -0.9256 -1.0667 0.7954
C 0.4591 -0.7891 0.2526
H 1.4514 -1.7666 1.8849
C 1.9416 0.1239 -1.4275
C -0.9590 1.6308 1.8159
C 0.6571 -0.0987 -0.9409
H 5.1725 -0.0106 -0.4768
H 4.7598 -0.9581 -1.9002
H -0.8885 -1.1060 1.8836
N -2.7294 -0.1900 -0.6621
H -3.0888 -2.2592 -0.9115
H -3.2164 -1.2716 -2.3599
C -1.9678 -0.0614 0.3596
H -1.2492 -2.0529 0.4623
H -0.1971 0.2782 -1.4891
H 4.4909 0.7806 -1.8992
H 3.7171 -1.3713 1.0196
H -2.7407 2.5658 -0.1660